Electron affinities of radicals, computed (isolated molecules, 298.15 K, from a machine-learned potential, ±0.02 eV):

radical,anion,electron affinity (eV)
CN(C)[CH]S(=O)(=O)NCCc1ccccc1,CN(C)[CH-]S(=O)(=O)NCCc1ccccc1,1.683
CN(C)CS(=O)(=O)[N]CCc1ccccc1,CN(C)CS(=O)(=O)[N-]CCc1ccccc1,3.062
CN(C)[CH]S(=O)(=O)NCCl,CN(C)[CH-]S(=O)(=O)NCCl,1.797
CN(C)[CH]S(=O)(=O)NCF,CN(C)[CH-]S(=O)(=O)NCF,1.670
CN(C)CS(=O)(=O)[N]CF,CN(C)CS(=O)(=O)[N-]CF,3.566
CN(C)[CH]S(=O)(=O)NCS,CN(C)[CH-]S(=O)(=O)NCS,1.958
CN(C)CS(=O)(=O)[N]CS,CN(C)CS(=O)(=O)[N-]CS,3.314
CN(C)CS(=O)(=O)NC[S],CN(C)CS(=O)(=O)NC[S-],2.788